Computed vibrations (isolated molecules, harmonic):

**C#C/C(=N\O)[C@H]1CCCCO1, C8H11NO2**

Harmonic vibrations (cm^-1): 43, 83, 116, 138, 238, 243, 265, 326, 351, 372, 424, 442, 458, 510, 550, 652, 658, 686, 747, 784, 839, 860, 895, 927, 954, 998, 1034, 1068, 1084, 1136, 1153, 1207, 1239, 1289, 1294, 1297, 1332, 1361, 1374, 1388, 1391, 1414, 1428, 1480, 1489, 1499, 1512, 1664, 2164, 2981, 3004, 3025, 3041, 3041, 3085, 3091, 3097, 3114, 3463, 3835
Zero-point energy: 113.8 kcal/mol
Entropy at 298.15 K (vibrations below 60 cm^-1 counted as 60): 422.4 J/(mol K)
Rotational constants (GHz): 2.119, 0.665, 0.628

**O=C(Nc1nccc2ccccc12)C(F)(F)Oc1cncs1, C14H9F2N3O2S**

Harmonic vibrations (cm^-1): 19, 25, 45, 62, 73, 90, 100, 148, 168, 190, 209, 270, 293, 294, 332, 346, 375, 426, 456, 474, 479, 509, 533, 543, 564, 578, 601, 612, 623, 653, 671, 684, 744, 751, 759, 782, 795, 807, 811, 814, 838, 876, 882, 885, 906, 927, 977, 984, 1006, 1038, 1082, 1099, 1135, 1151, 1162, 1172, 1191, 1214, 1231, 1240, 1259, 1265, 1301, 1314, 1350, 1374, 1399, 1425, 1451, 1457, 1489, 1535, 1548, 1570, 1616, 1634, 1676, 1799, 3182, 3189, 3195, 3206, 3207, 3229, 3236, 3237, 3586
Zero-point energy: 135.0 kcal/mol
Entropy at 298.15 K (vibrations below 60 cm^-1 counted as 60): 569.2 J/(mol K)
Rotational constants (GHz): 0.441, 0.203, 0.152

**C[C@H](C[Si](C)(C)C)n1nnc(Cl)n1, C7H15ClN4Si**

Harmonic vibrations (cm^-1): 31, 44, 75, 94, 124, 148, 154, 174, 174, 181, 202, 220, 226, 243, 251, 276, 328, 356, 464, 477, 512, 614, 644, 680, 694, 705, 713, 717, 732, 737, 779, 825, 865, 877, 881, 937, 1015, 1036, 1071, 1087, 1131, 1190, 1219, 1247, 1277, 1290, 1292, 1299, 1351, 1363, 1388, 1410, 1416, 1447, 1457, 1461, 1463, 1465, 1472, 1474, 1480, 1498, 1508, 3023, 3025, 3027, 3029, 3047, 3071, 3095, 3108, 3109, 3110, 3111, 3112, 3118, 3131, 3139
Zero-point energy: 140.4 kcal/mol
Entropy at 298.15 K (vibrations below 60 cm^-1 counted as 60): 529.3 J/(mol K)
Rotational constants (GHz): 0.941, 0.389, 0.338